## Calculated geometry (gas phase, Å, at the energy minimum)

### O=C(C[C@@H]1CC[C@@H]2NCC[C@H]2C1)c1cc2ncnnc2cn1, C16H19N5O

41
O=C(C[C@@H]1CC[C@@H]2NCC[C@H]2C1)c1cc2ncnnc2cn1
C 0.5226 -2.6885 -0.0707
H -0.2019 -0.4035 -2.5866
N 0.7678 2.3388 1.2111
H -2.4718 -1.4373 -2.3476
H -1.6373 -3.5723 -1.3802
C -0.9030 -2.7522 0.4404
H 1.2412 -2.7000 0.7526
C -1.3590 -3.9915 1.2051
C 2.5114 6.7768 0.4692
C 0.7569 3.4623 1.8804
N 2.6103 5.7411 -0.3249
C 0.7588 -0.1744 -0.0646
H 0.7208 -3.5758 -0.6801
C 1.3930 1.0076 -0.7489
H 0.2618 3.4879 2.8434
C 1.3948 2.3206 -0.0038
C -1.8904 -2.7285 -0.7119
N 1.8892 6.8440 1.6885
H -0.8916 -4.8787 0.7739
H -3.4446 -3.8202 1.8860
N -3.1498 -2.9469 -0.0139
H -1.1154 -1.8700 1.0528
H -3.1972 -5.0018 0.6022
H -0.1630 -2.1437 -2.7466
C -0.3359 -1.3331 -2.0332
H 1.3246 -0.3413 0.8580
C -1.7722 -1.4486 -1.5093
C 2.0146 4.6178 0.1494
C -2.8887 -4.0199 0.9710
H 2.5003 3.3266 -1.5316
H 2.9645 7.7058 0.1537
H -0.2317 0.1278 0.2791
C 2.0192 3.4049 -0.5681
H 1.7033 -1.5044 -1.4196
O 1.9121 0.9495 -1.8430
N 1.3184 5.7751 2.1502
C 1.3699 4.6458 1.3945
H -3.8968 -3.2008 -0.6452
H -2.0344 -0.6065 -0.8643
C 0.7309 -1.4306 -0.9296
H -1.1014 -3.9617 2.2620

Rotational constants (GHz): 0.793, 0.108, 0.101

### O=C(C[C@@H]1CC[C@H]2NCC[C@@H]2C1)c1cc2ncnnc2cn1, C16H19N5O

41
O=C(C[C@@H]1CC[C@H]2NCC[C@@H]2C1)c1cc2ncnnc2cn1
H 0.4712 -2.5986 1.5378
H 2.4696 -2.3393 0.0362
C -4.4165 -0.1192 -1.0808
C 3.3251 0.2341 -0.3971
N -5.4629 1.0286 0.7310
C 4.1002 2.3991 0.1052
N 4.1128 1.3382 -0.9282
H -0.4571 -2.8426 0.0363
N -5.3749 0.2811 -1.9585
H 1.4794 -2.4723 -1.4064
H 1.5938 1.4260 -0.5686
C -6.3383 1.3631 -0.1824
C -1.3051 -1.4788 1.4315
H 3.2276 1.6879 1.9753
C -4.4498 0.2512 0.2713
H 2.3018 -0.2511 -2.2028
H -7.1727 1.9825 0.1144
C 1.8942 -1.7583 -0.6926
N -2.3874 -1.3451 -0.7649
C 2.8303 -0.7794 -1.4055
N -6.3386 1.0239 -1.5105
H 3.8592 -0.3091 0.4034
H 0.1223 -0.5650 -0.7114
C 0.7458 -1.0584 0.0414
C -0.1151 -2.1052 0.7627
H 3.9937 3.3716 -0.3737
C 2.1657 0.9705 0.2477
H 0.4326 0.5487 1.4701
H 5.0561 1.0571 -1.1549
H 1.8258 -0.4610 1.8163
H 5.0232 2.4169 0.6898
O -1.3843 -1.3255 2.6324
C -2.4274 -0.9812 0.5531
C 1.2652 0.0158 1.0045
H -3.3288 -1.2156 -2.5917
H 2.2674 2.9445 1.2011
C -3.3501 -0.9301 -1.5471
C -3.4130 -0.2043 1.1100
H 3.6594 -1.3206 -1.8656
H -3.3910 0.0470 2.1599
C 2.8907 2.0728 1.0113

Rotational constants (GHz): 0.565, 0.126, 0.122

### O=C(C[C@@H]1CC[C@H]2NCC[C@H]2C1)c1cc2ncnnc2cn1, C16H19N5O

41
O=C(C[C@@H]1CC[C@H]2NCC[C@H]2C1)c1cc2ncnnc2cn1
H -2.8007 0.5998 2.3525
H -2.8621 2.9318 -0.7096
C 1.5658 -1.5997 0.9872
H -0.3499 3.9911 1.6607
H -4.3404 2.3305 0.0147
C 1.7039 -0.2070 1.5321
C 1.7327 -1.7967 -0.5005
H 0.8440 2.0761 2.7771
N 2.2944 -2.1736 -4.5172
H -3.7338 3.0245 2.0209
H -3.3170 0.1814 0.0966
C -0.5080 2.9601 1.3446
H 1.5050 -5.2813 -4.8942
H 1.5963 2.4882 1.2426
C -2.0187 0.9524 1.6740
H -1.8175 0.8761 -0.4923
N 1.4352 -4.3876 -3.0474
H 2.5826 0.2663 1.0944
C -2.6040 0.9888 0.2548
C 0.4698 0.6504 1.2163
C 2.3185 -0.8628 -2.5129
N 2.1479 -0.7130 -1.2247
H -1.7683 2.6328 3.0507
H -0.6285 2.9830 0.2577
N 2.0818 -3.3117 -5.1004
N -2.9519 3.1248 1.3869
O 1.3002 -2.5584 1.6823
C 0.6877 2.0832 1.6924
H 1.8306 -0.2905 2.6115
C -0.7870 0.0721 1.8640
C 1.4755 -3.0329 -1.0400
H 0.3457 0.6748 0.1295
C -1.7953 2.4421 1.9756
C 1.6576 -3.2010 -2.4271
C 2.0878 -2.0956 -3.1753
H -0.9895 -0.9341 1.4885
H 2.6509 -0.0117 -3.0949
H -0.5908 -0.0386 2.9357
C 1.6604 -4.3689 -4.3362
C -3.2615 2.3861 0.1445
H 1.1509 -3.8513 -0.4149

Rotational constants (GHz): 0.565, 0.136, 0.126

### Cc1cc([C@@H](CO)Sc2ccccc2)c([N+](=O)[O-])n1C, C14H16N2O3S

36
Cc1cc([C@@H](CO)Sc2ccccc2)c([N+](=O)[O-])n1C
H 2.8373 4.3010 1.5471
H -1.5805 1.0822 -1.9724
H -1.8693 2.9884 2.3081
H -2.5725 -4.0127 -1.7866
H 1.8945 -4.4253 -0.2890
C -0.2497 -0.9085 -0.6688
C -0.8410 3.2815 2.1476
C -1.5145 -4.2470 -1.7057
H 2.1402 1.9410 1.2411
C 1.8081 4.0168 1.7151
C 0.8767 4.9713 2.1151
H -2.3401 -1.4752 -1.1321
H -1.1739 -4.6063 -2.6772
O 3.0759 -2.2175 -0.2894
C 0.8893 -1.7067 -0.6742
H -2.7010 0.7794 0.5722
C 1.4227 2.6935 1.5398
O 2.4373 -0.1499 -0.1217
C -0.4454 4.6026 2.3341
H 2.2265 -3.8968 -1.9366
N 2.2151 -1.3387 -0.3427
N 0.5555 -2.9929 -1.0450
C -0.7885 -3.0194 -1.2776
C -1.5578 1.2489 -0.8953
C 1.4388 -4.1354 -1.2296
H 0.8395 -4.9527 -1.6156
C -0.3489 0.5354 -0.3006
H -1.4018 -5.0581 -0.9863
H -1.1716 5.3415 2.6422
C -1.3057 -1.7581 -1.0481
C 0.0924 2.3253 1.7513
S -0.3924 0.6334 1.5356
H 0.5588 1.0520 -0.6043
O -2.7929 0.7864 -0.3881
H -1.4429 2.3223 -0.7175
H 1.1818 5.9985 2.2556

Rotational constants (GHz): 0.628, 0.191, 0.155

### C#Cc1cccc(OP(=O)(O)O)c1, C8H7O4P

20
C#Cc1cccc(OP(=O)(O)O)c1
H -1.5086 0.2935 2.8879
C 3.9953 1.0971 1.7004
H -2.3378 0.0855 0.5489
C 2.8216 0.9124 1.4897
H 1.6387 0.6479 -0.9062
C -0.3861 0.3600 -0.2849
H -0.8922 -2.9355 -1.9426
C 0.9635 0.5734 -0.0674
O -2.8669 -1.2752 -1.5192
H -2.5918 -0.3194 -3.9227
H 0.8973 0.6808 3.3213
C 1.4297 0.6913 1.2437
O -0.5025 -2.0734 -2.1096
H 5.0280 1.2592 1.8852
O -0.8099 0.3043 -1.6102
C -0.8169 0.3717 2.0620
C 0.5307 0.5883 2.3099
P -1.6023 -0.9455 -2.1598
O -1.6964 -0.5745 -3.6861
C -1.2933 0.2583 0.7596

Rotational constants (GHz): 1.664, 0.388, 0.341

### C[C@@H](COc1c(S(C)(=O)=O)nnc(S)c1F)c1csnn1, C10H11FN4O3S3

32
C[C@@H](COc1c(S(C)(=O)=O)nnc(S)c1F)c1csnn1
N 2.5348 0.1120 -0.7074
H -3.1521 -1.8885 1.1409
C -2.5523 0.0869 0.4991
H 3.4119 -2.5207 2.0073
O 0.7202 -2.0194 1.3573
S -0.7451 -1.3354 -2.7219
N -2.1887 0.4813 -1.9112
C 1.5161 1.8281 -1.8219
H -1.5732 -1.3833 1.7555
O -0.3798 0.9695 1.2099
H -3.0484 -0.7005 2.4405
C -1.2065 -1.4224 -1.1046
H -1.8770 2.1401 0.3381
C 3.3021 -1.8018 1.1973
N 2.5036 0.9389 -1.7508
C 1.5904 0.1546 0.2073
C -2.5794 -1.0428 1.5189
N -1.5961 0.0940 -2.9845
C -1.7738 1.2970 1.0116
H 3.2665 -2.2959 0.2333
C 0.5077 1.9272 -0.8577
F -0.3963 2.8938 -0.9981
C 0.4880 1.0400 0.1996
H -0.8663 -2.1840 -0.4227
S 1.7533 -1.0356 1.5326
O 1.8490 -0.3222 2.7678
H 4.0892 -1.0566 1.2283
H -2.1211 1.5759 2.0031
S 1.4817 2.9351 -3.1740
C -1.9954 -0.3355 -0.8285
H 2.6053 2.4192 -3.6873
H -3.5682 0.4510 0.3222

Rotational constants (GHz): 0.317, 0.257, 0.202